Enthalpies of isomers, computed (isolated molecules, 298.15 K, machine-learned potential, ±0.3 kcal/mol)

**C8H14**

{"isomer": "C[C@H]1CC[C@@H]1C1CC1", "relative_enthalpy_kcal_per_mol": 40.4}
{"isomer": "C/C=C(\\CC)C1CC1", "relative_enthalpy_kcal_per_mol": 36.1}
{"isomer": "CC/C=C(\\C)C1CC1", "relative_enthalpy_kcal_per_mol": 35.7}
{"isomer": "CC[C@H]1[C@@H]2CCC[C@H]12", "relative_enthalpy_kcal_per_mol": 20.6}
{"isomer": "C1C[C@H]2CC[C@@H](C1)C2", "relative_enthalpy_kcal_per_mol": 0.0}

**C12H18N2O2S**

{"isomer": "CC(C)[C@H]1C[C@H](S(C)(=O)=O)Cc2nccnc21", "relative_enthalpy_kcal_per_mol": 0.8}
{"isomer": "CC(C)[C@H]1C[C@@H](S(C)(=O)=O)Cc2nccnc21", "relative_enthalpy_kcal_per_mol": 0.0}